Calculated positions (Å), relaxed molecules. Atoms in the order of the SMILES, hydrogens last

# CN(C)c1cccnc1C#N

C1: at (1.803, 1.354, 0.195)
N2: at (1.184, 0.107, -0.208)
C3: at (1.487, -0.202, -1.603)
C4: at (-0.138, -0.080, 0.200)
C5: at (-0.925, 0.944, 0.737)
C6: at (-2.222, 0.673, 1.143)
C7: at (-2.722, -0.616, 1.004)
N8: at (-1.992, -1.620, 0.526)
C9: at (-0.737, -1.356, 0.154)
C10: at (0.029, -2.504, -0.260)
N11: at (0.660, -3.420, -0.586)
H12: at (2.869, 1.286, -0.014)
H13: at (1.406, 2.223, -0.347)
H14: at (1.673, 1.511, 1.263)
H15: at (2.564, -0.305, -1.713)
H16: at (1.138, 0.599, -2.267)
H17: at (1.030, -1.137, -1.907)
H18: at (-0.531, 1.944, 0.825)
H19: at (-2.843, 1.455, 1.554)
H20: at (-3.732, -0.859, 1.302)

# CN(C)C[C@H](CC=O)Oc1ccccc1

C1: at (-0.255, 1.416, 2.415)
N2: at (1.035, 1.095, 1.825)
C3: at (1.921, 2.244, 1.912)
C4: at (0.894, 0.656, 0.446)
C5: at (0.413, -0.789, 0.367)
C6: at (1.335, -1.696, 1.162)
C7: at (1.117, -1.526, 2.648)
O8: at (0.028, -1.651, 3.161)
O9: at (0.466, -1.227, -0.986)
C10: at (-0.553, -0.886, -1.827)
C11: at (-1.695, -0.181, -1.455)
C12: at (-2.673, 0.088, -2.411)
C13: at (-2.526, -0.331, -3.724)
C14: at (-1.377, -1.031, -4.087)
C15: at (-0.397, -1.308, -3.148)
H16: at (-0.758, 2.230, 1.873)
H17: at (-0.113, 1.723, 3.449)
H18: at (-0.900, 0.540, 2.419)
H19: at (2.901, 1.985, 1.515)
H20: at (1.536, 3.109, 1.351)
H21: at (2.034, 2.538, 2.954)
H22: at (1.876, 0.683, -0.029)
H23: at (0.232, 1.317, -0.131)
H24: at (-0.598, -0.908, 0.757)
H25: at (2.376, -1.500, 0.902)
H26: at (1.103, -2.732, 0.910)
H27: at (2.007, -1.326, 3.264)
H28: at (-1.838, 0.164, -0.443)
H29: at (-3.558, 0.635, -2.113)
H30: at (-3.289, -0.115, -4.457)
H31: at (-1.244, -1.365, -5.106)
H32: at (0.498, -1.853, -3.414)

# Clc1ccc(-c2cccnc2)cc1

Cl1: at (2.684, 1.716, -3.935)
C2: at (1.750, 1.134, -2.600)
C3: at (2.267, 1.224, -1.314)
C4: at (1.511, 0.760, -0.247)
C5: at (0.244, 0.206, -0.448)
C6: at (-0.559, -0.280, 0.692)
C7: at (0.014, -0.963, 1.763)
C8: at (-0.799, -1.402, 2.796)
C9: at (-2.163, -1.146, 2.728)
N10: at (-2.736, -0.486, 1.718)
C11: at (-1.940, -0.068, 0.734)
C12: at (-0.248, 0.125, -1.752)
C13: at (0.495, 0.587, -2.829)
H14: at (3.242, 1.660, -1.156)
H15: at (1.902, 0.852, 0.758)
H16: at (1.077, -1.167, 1.773)
H17: at (-0.390, -1.944, 3.636)
H18: at (-2.827, -1.484, 3.513)
H19: at (-2.423, 0.485, -0.062)
H20: at (-1.216, -0.324, -1.931)
H21: at (0.115, 0.517, -3.837)

# CC(C)/C=C\P(C)C

C1: at (-2.629, -0.887, -0.830)
C2: at (-1.327, -1.071, -0.055)
C3: at (-1.471, -2.191, 0.973)
C4: at (-0.954, 0.208, 0.632)
C5: at (0.182, 0.902, 0.491)
P6: at (1.566, 0.438, -0.592)
C7: at (1.821, 2.061, -1.418)
C8: at (2.923, 0.555, 0.645)
H9: at (-2.530, -0.113, -1.591)
H10: at (-2.918, -1.816, -1.322)
H11: at (-3.438, -0.597, -0.157)
H12: at (-0.531, -1.336, -0.754)
H13: at (-0.533, -2.364, 1.502)
H14: at (-1.769, -3.121, 0.489)
H15: at (-2.233, -1.938, 1.713)
H16: at (-1.707, 0.589, 1.321)
H17: at (0.300, 1.817, 1.069)
H18: at (2.757, 2.037, -1.976)
H19: at (1.860, 2.879, -0.698)
H20: at (1.010, 2.245, -2.121)
H21: at (2.866, -0.288, 1.331)
H22: at (3.883, 0.510, 0.130)
H23: at (2.871, 1.483, 1.216)

# N#CCC[C@H](Br)[C@H]1CO1

N1: at (3.102, -1.469, -0.044)
C2: at (2.650, -0.453, 0.269)
C3: at (2.022, 0.813, 0.649)
C4: at (0.509, 0.663, 0.809)
C5: at (-0.193, 0.143, -0.428)
Br6: at (0.003, 1.398, -1.916)
C7: at (-1.660, -0.055, -0.197)
C8: at (-2.361, -1.186, -0.793)
O9: at (-1.969, -1.207, 0.587)
H10: at (2.251, 1.551, -0.118)
H11: at (2.466, 1.153, 1.583)
H12: at (0.088, 1.629, 1.090)
H13: at (0.293, -0.044, 1.614)
H14: at (0.257, -0.786, -0.773)
H15: at (-2.221, 0.837, 0.063)
H16: at (-1.810, -1.864, -1.432)
H17: at (-3.427, -1.124, -0.961)

# O=C(O)C[C@H]1C(=O)N[C@H]1c1ccc(F)cc1

O1: at (0.701, -1.695, -2.134)
C2: at (-0.136, -0.836, -2.240)
O3: at (-1.381, -1.081, -2.687)
C4: at (0.059, 0.617, -1.909)
C5: at (1.370, 0.859, -1.205)
C6: at (1.633, 2.302, -0.750)
O7: at (1.731, 3.368, -1.295)
N8: at (1.719, 1.911, 0.559)
C9: at (1.489, 0.487, 0.315)
C10: at (0.283, -0.108, 0.983)
C11: at (-0.751, 0.687, 1.476)
C12: at (-1.880, 0.112, 2.049)
C13: at (-1.956, -1.266, 2.120)
F14: at (-3.042, -1.829, 2.672)
C15: at (-0.949, -2.086, 1.643)
C16: at (0.173, -1.496, 1.076)
H17: at (-1.422, -2.025, -2.885)
H18: at (0.030, 1.182, -2.843)
H19: at (-0.793, 0.954, -1.318)
H20: at (2.200, 0.461, -1.785)
H21: at (1.999, 2.415, 1.386)
H22: at (2.367, -0.129, 0.513)
H23: at (-0.674, 1.763, 1.412)
H24: at (-2.688, 0.714, 2.439)
H25: at (-1.048, -3.159, 1.720)
H26: at (0.965, -2.120, 0.687)